## Geometry (calculated, isolated molecules, Å, at the energy minimum)

### CC(=O)O[C@@H]1C=C[C@@H](C(C)C)C=C1, C11H16O2

Rotational constants (GHz): 2.306, 0.364, 0.349

29
CC(=O)O[C@@H]1C=C[C@@H](C(C)C)C=C1
C -3.35 -3.66 -0.39
C -1.93 -3.19 -0.34
O -0.97 -3.82 -0.71
O -1.86 -1.94 0.15
C -0.52 -1.36 0.22
C -0.60 -0.28 1.25
C -0.26 0.99 1.01
C 0.22 1.49 -0.31
C 1.62 2.15 -0.23
C 2.69 1.17 0.26
C 1.60 3.40 0.63
C 0.20 0.42 -1.36
C -0.12 -0.85 -1.13
H -3.37 -4.71 -0.65
H -3.89 -3.09 -1.13
H -3.83 -3.50 0.58
H 0.15 -2.16 0.53
H -0.95 -0.58 2.23
H -0.34 1.71 1.81
H -0.46 2.29 -0.64
H 1.88 2.44 -1.25
H 3.67 1.64 0.24
H 2.48 0.86 1.29
H 2.72 0.28 -0.36
H 0.82 4.09 0.31
H 1.43 3.16 1.68
H 2.56 3.92 0.57
H 0.50 0.72 -2.36
H -0.10 -1.59 -1.93

### CC(=O)O[C@@H]1C=C[C@H](C(N)=O)C=C1, C9H11NO3

Rotational constants (GHz): 1.574, 0.549, 0.481

24
CC(=O)O[C@@H]1C=C[C@H](C(N)=O)C=C1
C -3.00 -0.80 -1.90
C -1.75 -0.53 -1.13
O -1.56 0.45 -0.45
O -0.86 -1.52 -1.29
C 0.44 -1.42 -0.63
C 0.31 -1.45 0.85
C 0.94 -0.60 1.65
C 1.80 0.53 1.15
C 1.30 1.87 1.72
N 0.04 2.19 1.35
O 1.99 2.56 2.44
C 1.87 0.59 -0.34
C 1.23 -0.26 -1.14
H -3.72 -0.01 -1.73
H -3.42 -1.76 -1.60
H -2.77 -0.87 -2.96
H 0.90 -2.35 -0.97
H -0.30 -2.24 1.27
H 0.84 -0.69 2.73
H 2.81 0.43 1.56
H -0.50 1.59 0.74
H -0.34 3.05 1.68
H 2.46 1.39 -0.77
H 1.31 -0.17 -2.22

### CC(=O)O[C@@H]1C=C[C@@H](C(N)=O)C=C1, C9H11NO3

Rotational constants (GHz): 2.439, 0.371, 0.349

24
CC(=O)O[C@@H]1C=C[C@@H](C(N)=O)C=C1
C -0.16 -2.93 -3.10
C -0.44 -2.43 -1.72
O -1.28 -2.87 -0.97
O 0.36 -1.39 -1.41
C 0.17 -0.83 -0.08
C -1.01 0.08 -0.09
C -0.95 1.37 0.26
C 0.31 2.04 0.72
C 0.25 2.57 2.15
N -0.64 1.95 2.97
O 0.97 3.48 2.52
C 1.51 1.14 0.62
C 1.45 -0.14 0.26
H -0.78 -3.80 -3.31
H 0.90 -3.18 -3.19
H -0.37 -2.14 -3.82
H -0.01 -1.67 0.59
H -1.95 -0.35 -0.42
H -1.84 1.98 0.22
H 0.49 2.93 0.11
H -1.15 1.14 2.67
H -0.62 2.19 3.95
H 2.46 1.59 0.88
H 2.35 -0.73 0.21

### CC(=O)O[C@@H]1C=C[C@H](C)C=C1, C9H12O2

Rotational constants (GHz): 2.576, 0.593, 0.573

23
CC(=O)O[C@@H]1C=C[C@H](C)C=C1
C 3.36 1.92 -0.41
C 2.56 1.02 0.49
O 3.02 0.29 1.34
O 1.25 1.11 0.22
C 0.38 0.25 1.01
C 0.41 -1.14 0.48
C -0.67 -1.77 0.00
C -2.03 -1.16 -0.06
C -2.57 -1.18 -1.49
C -2.05 0.24 0.48
C -0.98 0.88 0.95
H 4.39 1.92 -0.09
H 2.95 2.92 -0.39
H 3.29 1.55 -1.43
H 0.77 0.27 2.03
H 1.37 -1.64 0.50
H -0.57 -2.78 -0.37
H -2.71 -1.77 0.55
H -3.58 -0.78 -1.54
H -2.60 -2.20 -1.88
H -1.93 -0.59 -2.15
H -3.00 0.75 0.46
H -1.05 1.89 1.31